Geometry and vibrations of CN(C)[C@@H]1CCSC[C@@H]([Si](C)(C)C)[C@H]1C(F)F, C12H25F2NSSi, calculated (gas phase, Å, at the energy minimum)

42
CN(C)[C@@H]1CCSC[C@@H]([Si](C)(C)C)[C@H]1C(F)F
H -1.282 -0.191 0.593
H -0.615 -1.869 1.981
C -0.322 -2.798 -0.611
H 0.405 2.078 1.718
H -0.232 3.763 -0.353
H 1.906 -1.939 -1.862
C -0.538 0.596 0.423
C 1.155 -1.431 0.796
H -3.627 1.054 -0.308
C 2.006 -2.714 -1.086
H -1.340 2.160 1.697
C -1.300 0.617 -2.586
Si -1.307 1.603 -0.997
S -0.686 0.613 3.269
H -1.798 1.188 -3.371
H 1.594 -0.132 3.128
H -0.563 -2.057 -1.389
H 0.573 -1.088 4.185
C -0.496 1.467 1.689
C 0.626 -0.624 3.201
H 0.709 -0.380 -1.003
C 0.788 -0.105 0.053
F 2.987 0.326 -0.680
H -0.291 0.393 -2.936
C 0.451 -1.694 2.126
C -3.078 1.971 -0.527
H 1.729 1.831 -0.366
H -1.084 -2.745 0.163
H 0.873 -2.632 2.490
H -0.380 -3.784 -1.072
H -1.012 3.865 -1.927
H -1.835 -0.327 -2.476
F 2.468 1.057 1.303
H -3.151 2.619 0.347
H -3.586 2.475 -1.350
H 0.552 3.082 -1.782
H 1.923 -3.684 -1.575
H 3.000 -2.627 -0.650
C 1.962 0.852 0.051
C -0.408 3.222 -1.284
N 1.002 -2.625 -0.044
H 2.223 -1.384 1.019

Vibrational wavenumbers, cm⁻¹: 14, 57, 70, 80, 89, 104, 120, 136, 145, 158, 176, 185, 197, 204, 213, 220, 231, 251, 255, 260, 267, 288, 290, 312, 346, 366, 419, 471, 485, 506, 565, 607, 630, 665, 679, 685, 694, 700, 728, 744, 771, 802, 812, 838, 860, 863, 876, 892, 916, 963, 992, 1030, 1058, 1061, 1072, 1082, 1106, 1122, 1135, 1152, 1164, 1189, 1190, 1223, 1242, 1252, 1288, 1291, 1295, 1299, 1307, 1313, 1327, 1342, 1349, 1362, 1397, 1404, 1425, 1427, 1449, 1459, 1460, 1461, 1470, 1472, 1475, 1475, 1477, 1483, 1488, 1493, 1505, 1509, 1524, 2943, 2948, 3011, 3024, 3025, 3028, 3041, 3046, 3048, 3050, 3063, 3072, 3077, 3096, 3102, 3102, 3104, 3108, 3108, 3111, 3113, 3114, 3117, 3125, 3129
Zero-point energy: 945 kJ/mol
Entropy at 298.15 K (vibrations below 60 cm^-1 counted as 60): 624.0 J/(mol K)
Rotational constants (GHz): 0.408, 0.334, 0.277